Calculated positions (Å), relaxed molecules. Atoms in the order of the SMILES, hydrogens last

27
C11H10BNO4
N -0.632 -5.012 4.462
C -0.527 -4.117 3.736
C -0.392 -3.005 2.839
C 0.411 -3.127 1.704
C 0.552 -2.046 0.847
C -0.111 -0.847 1.110
C -0.004 0.336 0.205
O -0.823 1.243 0.303
C 1.091 0.380 -0.776
C 1.021 1.054 -1.936
C -0.108 1.859 -2.488
O -0.066 1.841 -3.920
B 0.010 3.402 -2.041
O -0.167 3.771 -0.756
O 0.293 4.335 -2.977
C -0.925 -0.740 2.241
C -1.063 -1.809 3.108
H 0.917 -4.059 1.505
H 1.168 -2.149 -0.035
H 1.991 -0.174 -0.547
H 1.890 1.027 -2.586
H -1.066 1.478 -2.121
H -0.277 0.960 -4.233
H -0.409 3.009 -0.214
H 0.348 3.926 -3.845
H -1.438 0.193 2.423
H -1.682 -1.729 3.989

SMILES: N#Cc1ccc(C(=O)/C=C\[C@H](O)B(O)O)cc1


16
C7H6O3
C -0.873 2.616 -1.954
C -1.047 1.427 -1.874
C -1.231 -0.014 -1.751
C -0.279 -0.663 -0.749
O 0.295 -1.692 -1.050
C -0.174 0.012 0.554
C 0.639 -0.365 1.563
O 0.647 0.306 2.718
C 1.608 -1.501 1.540
O 2.273 -1.700 2.537
H -0.722 3.665 -2.035
H -2.251 -0.222 -1.417
H -1.084 -0.514 -2.706
H -0.794 0.885 0.711
H 1.307 -0.139 3.277
H 1.684 -2.101 0.634

SMILES: C#CCC(=O)/C=C(/O)C=O